Calculated bond dissociation enthalpy by substituent (isolated molecules, 298.15 K, machine-learned potential, ±0.5 kcal/mol)

| substituent | molecule | product | bond dissociation enthalpy (kcal/mol) |
| --- | --- | --- | --- |
| acetoxy | C=CCC#COC(C)=O | [CH2]C=C + [C]#COC(C)=O | 107.1 |
| hydroxymethyl | C=CCC#CCO | [CH2]C=C + [C]#CCO | 110.1 |
| fluoromethyl | C=CCC#CCF | [CH2]C=C + [C]#CCF | 110.6 |
| carboxymethyl | C=CCC#CCC(=O)O | [CH2]C=C + [C]#CCC(=O)O | 111.4 |
| methoxymethyl | C=CCC#CCOC | [CH2]C=C + [C]#CCOC | 109.8 |
| H | C#CCC=C | [C]#C + [CH2]C=C | 110.2 |
| dimethylamino | C=CCC#CN(C)C | [CH2]C=C + [C]#CN(C)C | 88.5 |
| cyanomethyl | C=CCC#CCC#N | [CH2]C=C + [C]#CCC#N | 111.5 |
| acetamido | C=CCC#CNC(C)=O | [CH2]C=C + [C]#CNC(C)=O | 98.5 |
| 2-hydroxyethyl | C=CCC#CCCO | [CH2]C=C + [C]#CCCO | 109.7 |

| substituent | molecule | product | bond dissociation enthalpy (kcal/mol) |
| --- | --- | --- | --- |
| carbamoyl | N#Cc1ncccc1C(N)=O | N#Cc1n[c]ccc1C(N)=O + [H] | 108.7 |
| 4-chlorophenyl | N#Cc1ncccc1-c1ccc(Cl)cc1 | N#Cc1n[c]ccc1-c1ccc(Cl)cc1 + [H] | 108.4 |
| methylthio | CSc1cccnc1C#N | CSc1cc[c]nc1C#N + [H] | 108.6 |
| hydroxymethyl | N#Cc1ncccc1CO | N#Cc1n[c]ccc1CO + [H] | 108.7 |
| ethynyl | C#Cc1cccnc1C#N | C#Cc1cc[c]nc1C#N + [H] | 108.6 |
| dimethylamino | CN(C)c1cccnc1C#N | CN(C)c1cc[c]nc1C#N + [H] | 108.9 |
| acetamido | CC(=O)Nc1cccnc1C#N | CC(=O)Nc1cc[c]nc1C#N + [H] | 109.2 |
| vinyl | C=Cc1cccnc1C#N | C=Cc1cc[c]nc1C#N + [H] | 108.4 |
| cyano | N#Cc1cccnc1C#N | N#Cc1cc[c]nc1C#N + [H] | 109.0 |
| H | N#Cc1ccccn1 | N#Cc1ccc[c]n1 + [H] | 108.3 |
| trifluoromethyl | N#Cc1ncccc1C(F)(F)F | N#Cc1n[c]ccc1C(F)(F)F + [H] | 108.9 |
| aminomethyl | N#Cc1ncccc1CN | N#Cc1n[c]ccc1CN + [H] | 108.4 |

| substituent | molecule | product | bond dissociation enthalpy (kcal/mol) |
| --- | --- | --- | --- |
| cyclopropyl | NC(=O)CNC(=O)NCC1CC1 | [NH]CC(N)=O + O=[C]NCC1CC1 | 93.8 |
| acetamido | CC(=O)NCNC(=O)NCC(N)=O | CC(=O)NCN[C]=O + [NH]CC(N)=O | 95.7 |
| bromo | NC(=O)CNC(=O)NCBr | [NH]CC(N)=O + O=[C]NCBr | 95.8 |
| hydroxymethyl | NC(=O)CNC(=O)NCCO | [NH]CC(N)=O + O=[C]NCCO | 94.0 |
| hydroxy | NC(=O)CNC(=O)NCO | [NH]CC(N)=O + O=[C]NCO | 96.0 |
| fluoro | NC(=O)CNC(=O)NCF | [NH]CC(N)=O + O=[C]NCF | 95.2 |
| acetyl | CC(=O)CNC(=O)NCC(N)=O | CC(=O)CN[C]=O + [NH]CC(N)=O | 94.5 |
| amino | NCNC(=O)NCC(N)=O | NCN[C]=O + [NH]CC(N)=O | 94.5 |
| methoxy | COCNC(=O)NCC(N)=O | COCN[C]=O + [NH]CC(N)=O | 94.0 |
| isopropyl | CC(C)CNC(=O)NCC(N)=O | CC(C)CN[C]=O + [NH]CC(N)=O | 93.8 |
| benzyl | NC(=O)CNC(=O)NCCc1ccccc1 | [NH]CC(N)=O + O=[C]NCCc1ccccc1 | 95.7 |
| carboxy | NC(=O)CNC(=O)NCC(=O)O | [NH]CC(N)=O + O=[C]NCC(=O)O | 94.6 |
| vinyl | C=CCNC(=O)NCC(N)=O | C=CCN[C]=O + [NH]CC(N)=O | 94.2 |
| formyl | NC(=O)CNC(=O)NCC=O | [NH]CC(N)=O + O=[C]NCC=O | 94.6 |
| aminomethyl | NCCNC(=O)NCC(N)=O | NCCN[C]=O + [NH]CC(N)=O | 94.6 |
| methoxycarbonyl | COC(=O)CNC(=O)NCC(N)=O | COC(=O)CN[C]=O + [NH]CC(N)=O | 94.5 |
| trifluoromethyl | NC(=O)CNC(=O)NCC(F)(F)F | [NH]CC(N)=O + O=[C]NCC(F)(F)F | 94.9 |
| methylsulfonyl | CS(=O)(=O)CNC(=O)NCC(N)=O | CS(=O)(=O)CN[C]=O + [NH]CC(N)=O | 95.9 |
| carbamoyl | NC(=O)CNC(=O)NCC(N)=O | [NH]CC(N)=O + NC(=O)CN[C]=O | 94.7 |
| methylthio | CSCNC(=O)NCC(N)=O | CSCN[C]=O + [NH]CC(N)=O | 94.1 |